Geometry, calculated (isolated molecules, Å, at the energy minimum):

29
C13H14O2
H 1.241 2.002 -0.735
H 0.988 0.288 4.547
O 0.575 -0.465 2.163
H -2.139 2.592 -1.088
C 1.207 1.092 3.851
C -0.846 -1.325 -2.963
H -1.207 -0.864 0.378
H -1.035 -0.827 -3.905
H 0.505 1.913 4.002
H 2.635 1.292 1.203
O -1.034 2.242 1.257
H 0.397 -4.223 -1.725
C -0.940 -1.335 -0.557
C -0.375 -2.604 -0.543
C -0.040 -3.234 -1.737
C -0.282 -2.593 -2.949
C 0.821 1.368 0.049
H -2.427 0.855 -2.635
H 2.209 1.483 4.023
H -0.034 -3.083 -3.880
H 0.882 0.344 -0.315
H -0.198 -3.094 0.404
C -0.632 1.764 0.212
C 1.579 1.535 1.350
C -1.546 1.694 -0.961
C 1.063 0.611 2.435
H 1.531 2.565 1.702
C -1.737 0.679 -1.817
C -1.159 -0.671 -1.767

Structure: CC(=O)CCC(=O)/C=C\c1ccccc1

21
C7H9NO4
H 2.632 0.605 -0.228
H -0.886 -0.396 3.184
H 0.532 -2.020 -3.142
N 1.045 -0.235 -1.215
C 1.788 -0.468 -2.372
C -1.074 0.500 2.585
C -0.472 0.241 1.224
C 0.997 -1.096 -3.483
H 0.204 -0.418 -3.798
O -3.044 1.371 3.584
C 1.589 0.344 -0.115
H 1.447 1.058 1.852
H 1.657 -1.299 -4.318
H 0.066 -0.488 -1.157
H -2.732 -0.144 1.021
O 2.957 -0.173 -2.443
O -3.328 0.235 1.699
C -2.575 0.759 2.665
C 0.917 0.589 1.039
H -0.569 1.320 3.089
O -1.150 -0.286 0.329

Structure: CC(=O)N/C=C\C(=O)CC(=O)O

22
C7H8F3NO3
H -1.870 -1.108 0.225
C -1.083 -0.424 0.512
C -2.447 0.778 3.771
H 0.938 -0.420 -3.391
N -1.293 0.217 1.707
H 1.833 -1.692 -2.533
H 0.787 0.449 0.007
C 0.100 -0.981 -1.520
H -0.598 0.862 2.041
C 3.215 0.580 -2.616
H -3.471 0.859 4.118
C -2.434 0.018 2.473
F 4.005 -0.462 -2.894
O -3.318 -0.725 2.118
C 1.302 -0.749 -2.419
H -2.011 1.770 3.666
C -0.002 -0.237 -0.264
F 2.842 1.102 -3.789
O -0.723 -1.788 -1.907
F 3.927 1.482 -1.966
H -1.869 0.226 4.512
O 2.170 0.241 -1.852

Structure: CC(=O)N/C=C/C(=O)COC(F)(F)F